Geometry (computed, gas phase, Å, at the energy minimum):

Fc1ccc(/C=C/C=C\C=C\[SiH3])cc1, C12H13FSi:

27
C12H13FSi
H -0.908 1.742 -0.286
H -0.894 -5.022 0.512
C 0.548 4.756 -0.574
C 2.191 3.099 -0.116
Si -3.307 -4.249 0.067
H 2.629 5.199 -0.388
C -0.812 -2.953 0.272
C -0.122 2.483 -0.306
H -3.629 -5.118 -1.083
H 2.673 0.579 0.364
C -0.459 3.805 -0.550
H -3.966 -4.820 1.259
H 1.145 -3.761 0.676
C 0.618 -2.836 0.475
C 1.873 4.429 -0.360
C 1.334 -1.689 0.439
C 1.614 0.723 0.169
H -3.836 -2.893 -0.181
H 3.224 2.824 0.052
H -0.239 -0.257 -0.018
H -1.370 -2.043 0.080
F 0.223 6.037 -0.811
H 2.402 -1.753 0.618
C 1.209 2.103 -0.086
C -1.478 -4.125 0.316
H -1.482 4.106 -0.720
C 0.819 -0.365 0.180

Rotational constants (GHz): 1.356, 0.171, 0.152

COC(=O)c1cc(-c2ccccc2)on1, C11H9NO3:

24
C11H9NO3
C -0.159 0.838 -0.332
H -2.663 4.804 1.668
H 0.531 -2.863 1.149
C 2.039 -3.643 -0.166
N -1.427 0.357 1.486
H 3.530 -4.154 -1.625
C 1.155 -2.674 0.287
O -1.569 3.424 -0.273
H 0.242 1.393 -1.159
C -3.382 3.999 1.540
H -3.917 4.144 0.606
H 1.813 -0.252 -1.998
H -4.069 3.958 2.376
C 1.876 -1.201 -1.484
C 0.144 -0.418 0.095
H 3.378 -1.978 -2.795
O -2.712 2.732 1.536
C 2.757 -2.174 -1.933
C -1.823 2.588 0.559
C 2.841 -3.398 -1.275
O -0.608 -0.713 1.179
C -1.149 1.268 0.582
C 1.069 -1.445 -0.370
H 2.102 -4.592 0.348

Rotational constants (GHz): 2.433, 0.251, 0.228

NS(=O)(=O)c1cnc(OC2CCCCC2)nc1, C10H15N3O3S:

32
C10H15N3O3S
O 0.186 -1.129 0.715
C 0.925 0.938 1.765
H -3.492 -0.723 -4.961
H -1.622 1.421 -2.320
C -2.760 -1.459 -1.004
C 3.298 1.026 2.598
C -2.753 -0.338 -1.835
C 2.142 1.827 2.009
H 0.566 0.529 2.713
H 2.089 -1.481 2.391
H 3.011 0.654 3.586
N -0.677 0.290 -0.870
H 4.170 1.665 2.738
O -3.835 1.291 -3.478
O -5.290 -0.345 -2.271
H 1.575 0.149 -0.126
N -3.877 -1.126 -4.119
S -4.072 -0.006 -2.933
H 1.870 2.651 2.669
H 4.027 0.218 0.745
N -1.780 -1.713 -0.156
C -1.677 0.522 -1.722
H 2.457 2.273 1.061
C 1.302 -0.223 0.863
H 2.676 -1.863 0.776
H 0.113 1.507 1.314
H 4.450 -0.750 2.145
H -3.586 -2.159 -1.026
C 3.650 -0.157 1.701
C 2.432 -1.042 1.451
H -4.737 -1.629 -4.280
C -0.778 -0.819 -0.139

Rotational constants (GHz): 1.421, 0.163, 0.156

Brc1ccc2nnccc2c1, C8H5BrN2:

16
C8H5BrN2
H 0.977 2.490 -0.901
C -0.227 -0.455 0.332
C -0.137 -1.245 -0.841
C 0.674 1.454 -0.906
H -1.079 -0.324 3.593
N 0.125 1.714 1.389
C 0.757 0.683 -2.032
C -0.704 -0.923 1.567
H -0.445 -2.280 -0.823
H 1.131 1.090 -2.960
C 0.180 0.896 0.300
N -0.319 1.256 2.522
H -1.038 -1.944 1.688
C 0.347 -0.672 -1.984
C -0.727 -0.039 2.613
Br 0.485 -1.700 -3.557

Rotational constants (GHz): 2.819, 0.387, 0.340

CC#C[C@@H]1CC[C@H](C(=O)OC)C1=O, C10H12O3:

25
C10H12O3
H 1.041 2.791 0.486
H -2.082 -1.826 -2.849
H -1.406 -0.053 2.470
C -1.334 0.440 0.342
H -0.489 2.231 2.282
C 1.927 0.888 0.310
C -2.936 -1.666 -2.197
O -0.953 -1.785 -0.485
C 0.157 1.408 1.971
C 0.779 1.742 0.610
C 3.920 -0.782 -0.275
H 4.459 -0.435 -1.154
H -2.258 1.010 0.448
C -0.678 0.154 1.689
H -0.028 -0.714 1.584
H 3.533 -1.778 -0.482
H -3.805 -1.360 -2.768
O -0.443 1.768 -1.508
H 4.624 -0.853 0.552
C -0.342 1.376 -0.379
C -1.611 -0.776 -0.502
C 2.828 0.130 0.051
O -2.670 -0.585 -1.295
H -3.140 -2.578 -1.642
H 0.908 1.250 2.740

Rotational constants (GHz): 1.135, 0.529, 0.461

COC#C[C@@H]1N[C@@H]1C(C)(C)C, C9H15NO:

26
C9H15NO
H -0.582 -2.390 2.695
H 0.878 -1.431 2.948
C -0.084 1.163 -2.230
H 1.359 -1.623 0.457
H -0.689 -0.820 3.499
H 1.454 0.152 -4.043
C 0.441 1.636 0.318
C -1.885 -0.584 1.053
H 0.380 0.740 -5.342
H 1.252 1.904 -4.306
H -2.354 -1.569 1.052
N 1.560 0.937 0.993
H -2.383 0.025 1.809
H -0.132 -2.570 0.314
C -0.390 -0.707 1.345
C 0.190 0.693 1.445
H 0.319 2.682 0.570
O -0.385 0.930 -3.478
C 0.761 0.934 -4.346
H 0.131 -1.161 -0.719
C -0.184 -1.375 2.706
C 0.183 1.338 -1.069
H -0.109 1.197 2.361
H 2.031 1.586 1.612
H -2.049 -0.124 0.078
C 0.287 -1.563 0.278

Rotational constants (GHz): 2.009, 0.561, 0.513